Tautomeric equilibria (computed, isolated molecules, 298.15 K, from a machine-learned potential, ±0.02 eV):

tautomer A: tautomer B | ΔH (A to B) (eV) | ΔG (A to B) (eV)
C=C(O)c1cc(C=O)nc(SC)c1: CSc1cc(C(C)=O)cc(C=O)n1 | -0.450 | -0.468
N=C(O)C1C=C(O)OC1=O: NC(=O)C1CC(=O)OC1=O | -1.559 | -1.553
N=C(O)C1CC(=O)OC1=O: NC(=O)C1CC(=O)OC1=O | -0.656 | -0.655
NC(=O)C1C=C(O)OC1=O: NC(=O)C1CC(=O)OC1=O | -0.970 | -0.957
NC(=O)C1=C(O)OC(=O)C1: NC(=O)C1CC(=O)OC1=O | -0.447 | -0.438
CC(O)=NC#Cn1cnnn1: CC(=O)NC#Cn1cnnn1 | -0.247 | -0.262
C=C(O)NC#Cn1cnnn1: CC(=O)NC#Cn1cnnn1 | -0.948 | -0.941
NC(=O)c1cccc(NC(O)=CC(F)(F)F)c1: NC(=O)c1cccc(NC(=O)CC(F)(F)F)c1 | -0.913 | -0.914
N=C(O)c1cccc(NC(=O)CC(F)(F)F)c1: NC(=O)c1cccc(NC(=O)CC(F)(F)F)c1 | -0.514 | -0.530
NC(=O)c1cccc(N=C(O)CC(F)(F)F)c1: NC(=O)c1cccc(NC(=O)CC(F)(F)F)c1 | -0.485 | -0.501
N=C(O)c1cccc(NC(O)=CC(F)(F)F)c1: NC(=O)c1cccc(NC(=O)CC(F)(F)F)c1 | -1.405 | -1.419